**Reaction enthalpies from bond strengths (computed, gas phase, 298.15 K, bond dissociation enthalpies in kJ/mol, machine-learned potential, ±2 kJ/mol)**

C=C(C)C1=CC1CO + O → OO + C=C(C)C1=CC1C
Broken: O-C in C=C(C)C1=CC1CO 377.9, O-H in O 496.4
Formed: O-O in OO 209.5, C-H in C=C(C)C1=CC1C 406.0
ΔH = 874.3 - 615.5 = 258.8 kJ/mol